**Calculated geometry (isolated molecules, Å, at the energy minimum)**

C=NC, C2H5N

Rotational constants (GHz): 52.786, 10.791, 9.480

8
C2H5N
N -0.7074 -0.3641 -0.0395
C 0.1653 0.1658 0.9901
H 0.6475 0.2059 -1.5040
H 0.4180 -0.6344 1.6831
H -0.3759 0.9238 1.5534
C -0.3064 -0.2581 -1.2358
H -0.9277 -0.6414 -2.0371
H 1.0865 0.6025 0.5899

N#CN(Cc1cccs1)[C@@H]1CCC[C@@](B(O)O)(C(=O)O)[C@@H]1B(O)O, C13H18B2N2O6S

Rotational constants (GHz): 0.350, 0.185, 0.168

42
C13H18B2N2O6S
O -0.5614 1.4736 -4.0457
C 0.9871 -2.6139 1.5690
H -0.0788 4.1143 0.5024
B -0.7448 0.8922 -2.8313
H -2.6143 -1.7782 0.4498
H 1.7759 -1.4452 3.1476
H -2.1970 -0.1944 -3.5112
H -1.4679 2.6203 -0.8872
C -0.2220 -4.5911 1.4036
O 2.4387 0.6206 -1.6158
H 0.7064 2.4484 2.2013
H -0.2563 -3.2864 3.1952
O -1.7624 -1.5325 0.0863
C 1.5502 1.3659 -1.9366
C 0.1247 -3.4686 2.2010
H 1.7146 0.8434 0.6671
O 1.7908 2.3992 -2.7985
H 2.4117 -1.0116 1.5644
H -0.8869 -5.3792 1.7214
C 1.5123 -1.3145 2.0979
C 0.0972 1.2872 -1.5269
C -0.0635 0.2503 -0.3913
O -2.5126 0.7579 0.1669
H -0.9055 2.0689 1.6005
C 0.3922 -4.5707 0.1831
S 1.3840 -3.1918 0.0016
N 0.5826 -0.1773 2.0179
H 0.3207 -5.2954 -0.6099
H 1.3782 3.2899 -0.0183
H -0.2465 3.4140 -1.8770
C 0.1471 2.1338 1.3193
B -1.5577 -0.1950 -0.0654
C 0.3130 3.1455 0.1906
C -0.3973 2.6892 -1.0782
C 0.6483 0.7628 0.8846
C -0.5526 -0.2867 2.7009
H 0.4546 -0.6577 -0.7047
H -3.3502 0.4097 0.4771
O -1.7175 -0.0447 -2.6930
H 2.7274 2.3362 -3.0260
H 0.1763 2.0900 -4.0472
N -1.5387 -0.3785 3.3146